Relaxed molecules, calculated positions (Å). Atoms in the order of the SMILES, hydrogens last

**C#C[C@@H](N)CC(F)(F)F**

Triple bond: C1#C2

Angles: C1–C2–C3 180°, C2–C3–N4 109°, C2–C3–C5 109°, N4–C3–C5 110°, C3–C5–C6 113°, C5–C6–F7 111°, C5–C6–F8 113°, C5–C6–F9 112°, F7–C6–F8 107°, F7–C6–F9 107°, F8–C6–F9 107°

C3 [C@@H]: H11, N4, C5 clockwise seen from C2

atom x y z
C1 -1.761 -1.978 1.450
C2 -0.904 -1.347 0.885
C3 0.139 -0.574 0.207
N4 0.471 -1.229 -1.060
C5 -0.376 0.846 -0.051
C6 0.714 1.825 -0.388
F7 0.215 3.045 -0.602
F8 1.400 1.481 -1.491
F9 1.610 1.930 0.604
H10 -2.514 -2.537 1.947
H11 0.991 -0.507 0.893
H12 1.292 -0.805 -1.468
H13 0.682 -2.203 -0.891
H14 -0.870 1.229 0.840
H15 -1.090 0.825 -0.872

**NCCC(=S)c1ccncc1**

Double bond: C4=S5
Aromatic bonds: C6:C7, C6:C11, C7:C8, C8:N9, N9:C10, C10:C11

Angles: N1–C2–C3 111°, C2–C3–C4 112°, C3–C4–S5 120°, C3–C4–C6 118°, S5–C4–C6 121°, C4–C6–C7 121°, C4–C6–C11 121°, C7–C6–C11 117°, C6–C7–C8 119°, C7–C8–N9 124°, C8–N9–C10 117°, N9–C10–C11 124°, C6–C11–C10 119°

atom x y z
N1 0.297 0.772 -2.435
C2 -1.082 0.287 -2.408
C3 -1.573 0.139 -0.969
C4 -0.795 -0.903 -0.198
S5 -0.923 -2.482 -0.590
C6 0.093 -0.448 0.895
C7 0.383 -1.271 1.985
C8 1.221 -0.799 2.982
N9 1.801 0.407 2.961
C10 1.534 1.181 1.909
C11 0.686 0.817 0.868
H12 0.931 0.029 -2.166
H13 0.554 1.035 -3.376
H14 -1.221 -0.672 -2.917
H15 -1.709 1.027 -2.905
H16 -2.613 -0.187 -0.995
H17 -1.527 1.104 -0.468
H18 -0.052 -2.258 2.049
H19 1.443 -1.416 3.843
H20 2.018 2.149 1.896
H21 0.530 1.489 0.037

**COC[C@@](N)(O)CN**

Angles: C1–O2–C3 112°, O2–C3–C4 107°, C3–C4–N5 109°, C3–C4–O6 109°, C3–C4–C7 112°, N5–C4–O6 113°, N5–C4–C7 109°, O6–C4–C7 106°, C4–C7–N8 111°

atom x y z
C1 -2.012 0.778 -1.994
O2 -1.570 0.177 -0.797
C3 -0.217 0.496 -0.520
C4 0.155 -0.246 0.751
N5 -0.600 0.312 1.846
O6 -0.076 -1.642 0.555
C7 1.635 -0.116 1.066
N8 2.442 -0.693 -0.001
H9 -1.403 0.454 -2.842
H10 -1.966 1.867 -1.923
H11 -3.042 0.472 -2.151
H12 0.431 0.170 -1.337
H13 -0.102 1.573 -0.366
H14 -1.583 0.323 1.607
H15 -0.490 -0.275 2.663
H16 -0.917 -1.716 0.090
H17 1.792 -0.583 2.046
H18 1.870 0.942 1.165
H19 3.424 -0.613 0.221
H20 2.227 -1.679 -0.078